Calculated positions (Å) and forces (meV/Å, ±9), one bond to hydrogen stretched or pressed. Atoms in the order of the SMILES, hydrogens last

molecule	bond	relaxed length (Å)	length (Å)	force on H, away from its neighbour (meV/Å)	energy above the relaxed shape (meV)
C=C(/C=C\O)CC#N	C1–H9	1.081	1.297	-4226	557
COP(OC)OCC(C)=O	C1–H12	1.085	0.998	3802	152
C=C(C)/C(=C/NC(C)=O)C1CC1	C1–H13	1.081	1.189	-2786	166

C=C(/C=C\O)CC#N:

15
positions, forces
C 0.634 -0.079 1.288 2598 -2588 1056
C -0.097 -0.246 0.179 190 -190 76
C -1.085 0.724 -0.308 -25 55 13
C -0.894 2.050 -0.355 18 3 -3
O 0.209 2.720 0.043 -19 -4 2
C 0.033 -1.471 -0.700 9 -51 -37
C 0.996 -2.455 -0.213 -40 30 -24
N 1.767 -3.219 0.184 22 -34 3
H 1.519 -0.954 1.652 -2886 2849 -1190
H 0.470 0.769 1.938 107 -61 94
H -2.009 0.349 -0.727 13 -8 15
H -1.641 2.716 -0.759 8 -6 5
H 0.867 2.078 0.335 5 1 -7
H 0.322 -1.173 -1.709 2 7 -7
H -0.941 -1.957 -0.789 -5 -1 4

COP(OC)OCC(C)=O:

21
positions, forces
C -0.677 1.031 2.342 -1188 1753 -2912
O -0.002 0.443 1.232 34 8 -115
P -0.020 1.269 -0.165 -3 -8 32
O -1.602 1.036 -0.486 9 -5 3
C -2.137 1.740 -1.605 -43 12 -2
O 0.712 0.162 -1.077 -1 -3 -3
C 0.314 -1.210 -1.042 2 4 -28
C 1.234 -2.083 -0.206 -18 -40 7
C 2.523 -1.500 0.288 29 -2 24
O 0.900 -3.228 0.001 15 28 -5
H -1.753 0.906 2.237 -34 47 -54
H -0.359 0.560 3.162 1225 -1813 3110
H -0.442 2.094 2.423 -35 28 -53
H -3.213 1.792 -1.470 15 1 4
H -1.915 1.212 -2.531 11 -13 -12
H -1.731 2.751 -1.665 7 3 6
H 0.351 -1.581 -2.067 0 -3 6
H -0.702 -1.321 -0.668 -10 2 3
H 3.111 -2.281 0.760 -8 5 -5
H 3.073 -1.047 -0.537 -7 1 -1
H 2.307 -0.705 1.001 -1 -4 -6

C=C(C)/C(=C/NC(C)=O)C1CC1:

27
positions, forces
C -2.753 1.339 1.047 -2550 -65 390
C -2.150 0.316 0.421 -130 -33 6
C -2.962 -0.857 -0.054 1 -11 -37
C -0.704 0.317 0.155 -5 -19 -12
C -0.167 -0.649 -0.618 -38 28 27
N 1.165 -0.686 -1.005 35 8 -13
C 1.669 -1.683 -1.803 -20 -20 4
C 3.133 -1.556 -2.141 -12 13 -25
O 0.985 -2.602 -2.207 14 12 5
C 0.140 1.427 0.684 22 24 26
C 1.419 1.126 1.438 7 43 -14
C 0.226 1.664 2.166 -6 -12 0
H -3.928 1.323 1.230 2753 44 -428
H -2.205 2.200 1.395 -76 42 30
H -2.583 -1.794 0.355 4 -1 2
H -2.934 -0.943 -1.142 2 -5 16
H -4.000 -0.744 0.249 11 7 1
H -0.740 -1.468 -1.020 4 0 -3
H 1.774 0.053 -0.701 -17 -14 -2
H 3.600 -0.680 -1.698 8 5 7
H 3.645 -2.452 -1.798 5 -9 8
H 3.234 -1.510 -3.223 0 0 10
H 0.160 2.325 0.077 0 -2 -2
H 2.264 1.783 1.294 -13 -16 -4
H 1.664 0.087 1.604 2 -17 4
H 0.259 2.685 2.516 -1 -7 -2
H -0.319 0.977 2.796 1 7 5